**Conformers of CO[C@@H]1CO[C@H](C(F)(F)F)C1 (calculated, gas phase, atoms numbered as in the SMILES, hydrogens last, from a machine-learned potential, ±0.1 kcal/mol)**

conformer,shape,relative energy (kcal/mol)
1,C1-O2-C3-C4 -175°; O5-C6-C7-F8 61°,0.00
2,C1-O2-C3-C4 -72°; O5-C6-C7-F8 -179°,0.16
3,C1-O2-C3-C4 53°; O5-C6-C7-F8 179°,1.74
4,C1-O2-C3-C4 73°; O5-C6-C7-F8 61°,2.76